Reaction thermochemistry, computed (isolated molecules, 298.15 K, ±0.5 to 1.2 kcal/mol):

| reaction | ΔH (kcal/mol) | Gibbs energy of reaction (kcal/mol) | log10 K |
| --- | --- | --- | --- |
| O=C(C[SiH3])CC1CO1 + hydrogen ([H][H]) = OC(C[SiH3])CC1CO1 | -14.4 | -5.1 | 3.7 |
| O=C(C[SiH3])CC1CO1 + methanol (CO) = COC(O)(C[SiH3])CC1CO1 | -8.5 | 5.4 | -3.9 |
| O=C(C[SiH3])CC1CO1 + hydroxylamine (NO) = ON=C(C[SiH3])CC1CO1 + water (O) | -11.7 | -9.9 | 7.3 |
| O=C(C[SiH3])CC1CO1 + hydrogen cyanide (C#N) = N#CC(O)(C[SiH3])CC1CO1 | -10.9 | 1.0 | -0.7 |
| C=COCC=CB(O)O + 1,3-butadiene (C=CC=C) = OB(O)C=CCOC1CC=CCC1 | -39.2 | -23.7 | 17.4 |
| C=COCC=CB(O)O + water (O) = OCCOCC=CB(O)O | -6.0 | 4.9 | -3.6 |
| C=COCC=CB(O)O + bromine (BrBr) = OB(O)C=CCOC(Br)CBr | -28.6 | -17.2 | 12.6 |
| C=COCC=CB(O)O + hydrogen ([H][H]) = C=COCCCB(O)O | -28.7 | -20.7 | 15.1 |
| CC(C)C1CCC(CO)CC1 + chlorine (ClCl) = CC(CCl)C1CCC(CO)CC1 + hydrogen chloride (Cl) | -29.5 | -28.6 | 21.0 |
| CC(C)C1CCC(CO)CC1 + methane (C) = CC1CCC(CO)CC1 + propane (CCC) | 2.4 | 0.6 | -0.4 |
| CC(C)C1CCC(CO)CC1 + chlorine (ClCl) = CC(C)(Cl)C1CCC(CO)CC1 + hydrogen chloride (Cl) | -33.5 | -32.3 | 23.7 |
| CC(C)C1CCC(CO)CC1 = CC(C)C1CCC(C=O)CC1 + hydrogen ([H][H]) | 16.7 | 7.9 | -5.8 |
| CCOc1ncc(C(=O)OC2CCCO2)cc1Br + hydrogen chloride (Cl) = CCOc1ncc(C(=O)OC2CCCO2)cc1Cl + hydrogen bromide (Br) | 1.4 | 1.4 | -1.0 |
| CCOc1ncc(C(=O)OC2CCCO2)cc1Br + chlorine (ClCl) = CCOc1ncc(C(=O)OC2(Cl)CCCO2)cc1Br + hydrogen chloride (Cl) | -28.7 | -27.8 | 20.4 |
| CCOc1ncc(C(=O)OC2CCCO2)cc1Br + nitric acid (O[N+](=O)[O-]) = CCOc1ncc(C(=O)OC2CCCO2)c([N+](=O)[O-])c1Br + water (O) | -20.4 | -18.8 | 13.8 |
| CCOc1ncc(C(=O)OC2CCCO2)cc1Br + chlorine (ClCl) = CC(Cl)Oc1ncc(C(=O)OC2CCCO2)cc1Br + hydrogen chloride (Cl) | -30.6 | -29.5 | 21.7 |
| COc1c[nH]c2cc(S)ccc12 + chlorine (ClCl) = Sc1ccc2c(OCCl)c[nH]c2c1 + hydrogen chloride (Cl) | -30.5 | -29.5 | 21.6 |
| COc1c[nH]c2cc(S)ccc12 + chlorine (ClCl) = COc1c[nH]c2cc(S)cc(Cl)c12 + hydrogen chloride (Cl) | -27.9 | -27.2 | 20.0 |
| COc1c[nH]c2cc(S)ccc12 + chlorine (ClCl) = COc1c[nH]c2cc(S)c(Cl)cc12 + hydrogen chloride (Cl) | -28.8 | -28.4 | 20.8 |
| COc1c[nH]c2cc(S)ccc12 + nitric acid (O[N+](=O)[O-]) = COc1c[nH]c2cc(S)cc([N+](=O)[O-])c12 + water (O) | -25.8 | -24.3 | 17.8 |
| CN(C)CNC(=O)C(N)CN + methane (C) = CC(=O)NCN(C)C + NCCN | 9.9 | 6.0 | -4.4 |
| CN(C)CNC(=O)C(N)CN + chlorine (ClCl) = CN(C)CNC(=O)C(N)C(N)Cl + hydrogen chloride (Cl) | -35.0 | -34.0 | 24.9 |
| CN(C)CNC(=O)C(N)CN + water (O) = CN(C)CN + NCC(N)C(=O)O | 8.4 | 6.7 | -4.9 |
| CN(C)CNC(=O)C(N)CN + chlorine (ClCl) = CN(C)CNC(=O)C(N)(Cl)CN + hydrogen chloride (Cl) | -33.4 | -32.4 | 23.7 |
| Cc1ccc(CC(=O)C=CO)cc1 + nitric acid (O[N+](=O)[O-]) = Cc1ccc(CC(=O)C=CO)cc1[N+](=O)[O-] + water (O) | -28.1 | -25.7 | 18.9 |
| Cc1ccc(CC(=O)C=CO)cc1 + 1,3-butadiene (C=CC=C) = Cc1ccc(CC(=O)C2CC=CCC2O)cc1 | -29.1 | -14.3 | 10.5 |
| Cc1ccc(CC(=O)C=CO)cc1 + water (O) = Cc1ccc(CC(=O)C(O)CO)cc1 | 1.1 | 12.0 | -8.8 |
| Cc1ccc(CC(=O)C=CO)cc1 + hydrogen bromide (Br) = Cc1ccc(CC(=O)C(Br)CO)cc1 | -2.9 | 7.8 | -5.7 |
| COS(=O)(=O)OCNC(C)=O + water (O) = CC(=O)NCO + COS(=O)(=O)O | 3.1 | 1.4 | -1.1 |
| COS(=O)(=O)OCNC(C)=O + chlorine (ClCl) = COS(=O)(=O)OCNC(=O)CCl + hydrogen chloride (Cl) | -25.8 | -24.5 | 18.0 |
| COS(=O)(=O)OCNC(C)=O + water (O) = CC(=O)NCOS(=O)(=O)O + methanol (CO) | 1.6 | 1.1 | -0.8 |
| COS(=O)(=O)OCNC(C)=O + chlorine (ClCl) = COS(=O)(=O)OC(Cl)NC(C)=O + hydrogen chloride (Cl) | -25.9 | -25.4 | 18.6 |
| O=S(=O)(Nc1ccccc1)C1SCCCCc2[nH]cnc21 + chlorine (ClCl) = O=S(=O)(Nc1ccccc1)C1SC(Cl)CCCc2[nH]cnc21 + hydrogen chloride (Cl) | -26.1 | -25.5 | 18.7 |
| O=S(=O)(Nc1ccccc1)C1SCCCCc2[nH]cnc21 + chlorine (ClCl) = O=S(=O)(Nc1cccc(Cl)c1)C1SCCCCc2[nH]cnc21 + hydrogen chloride (Cl) | -29.2 | -28.4 | 20.8 |
| O=S(=O)(Nc1ccccc1)C1SCCCCc2[nH]cnc21 + nitric acid (O[N+](=O)[O-]) = O=[N+]([O-])c1ccccc1NS(=O)(=O)C1SCCCCc2[nH]cnc21 + water (O) | -28.9 | -26.9 | 19.7 |
| O=S(=O)(Nc1ccccc1)C1SCCCCc2[nH]cnc21 + chlorine (ClCl) = O=S(=O)(Nc1ccccc1)C1(Cl)SCCCCc2[nH]cnc21 + hydrogen chloride (Cl) | -23.5 | -22.7 | 16.6 |
| CP(C)c1cnco1 + chlorine (ClCl) = CP(CCl)c1cnco1 + hydrogen chloride (Cl) | -25.5 | -25.1 | 18.4 |
| CP(C)c1cnco1 + chlorine (ClCl) = CP(C)c1cnc(Cl)o1 + hydrogen chloride (Cl) | -26.3 | -25.7 | 18.9 |
| CP(C)c1cnco1 + nitric acid (O[N+](=O)[O-]) = CP(C)c1cnc([N+](=O)[O-])o1 + water (O) | -19.8 | -18.5 | 13.5 |
| CP(C)c1cnco1 + nitric acid (O[N+](=O)[O-]) = CP(C)c1ocnc1[N+](=O)[O-] + water (O) | -24.7 | -22.8 | 16.7 |
| O=C(O)N(O)c1cccs1 + nitric acid (O[N+](=O)[O-]) = O=C(O)N(O)c1ccc([N+](=O)[O-])s1 + water (O) | -27.1 | -25.6 | 18.8 |
| O=C(O)N(O)c1cccs1 + chlorine (ClCl) = O=C(O)N(O)c1sccc1Cl + hydrogen chloride (Cl) | -27.0 | -26.6 | 19.5 |
| O=C(O)N(O)c1cccs1 + nitric acid (O[N+](=O)[O-]) = O=C(O)N(O)c1sccc1[N+](=O)[O-] + water (O) | -29.4 | -26.7 | 19.6 |
| O=C(O)N(O)c1cccs1 + water (O) = O=C(O)O + ONc1cccs1 | 1.7 | 0.4 | -0.3 |
| CC(=O)NC(CC(C)C)C(=O)NCCl + methane (C) = propane (CCC) + CCC(NC(C)=O)C(=O)NCCl | 2.9 | 0.4 | -0.3 |
| CC(=O)NC(CC(C)C)C(=O)NCCl + chlorine (ClCl) = CC(=O)NC(CC(C)CCl)C(=O)NCCl + hydrogen chloride (Cl) | -30.4 | -29.8 | 21.8 |
| CC(=O)NC(CC(C)C)C(=O)NCCl + water (O) = CC(=O)NC(CC(C)C)C(=O)O + NCCl | 4.1 | 1.9 | -1.4 |
| CC(=O)NC(CC(C)C)C(=O)NCCl + water (O) = acetic acid (CC(=O)O) + CC(C)CC(N)C(=O)NCCl | 5.0 | 2.9 | -2.1 |